# Bond lengths and angles (computed, gas phase, atoms numbered as in the SMILES, hydrogens last)

## C#CC(=C)/C=C/N

bond: length (Å)
C1#C2: 1.207
C2-C3: 1.436
C3=C4: 1.347
C3-C5: 1.457
C5=C6: 1.343
C6-N7: 1.384

angle: value (degrees)
C1-C2-C3: 178.7
C2-C3-C4: 119.5
C2-C3-C5: 118.1
C4-C3-C5: 122.4
C3-C5-C6: 123.6
C5-C6-N7: 125.3

## O=S(=O)(N[C@@H]1CC[C@@H]2CCCCNC[C@@H]21)C1C[C@@H]2CC[C@H]2C1

bond: length (Å)
O1=S2: 1.432
S2=O3: 1.433
S2-N4: 1.645
N4-C5: 1.475
C5-C6: 1.522
C6-C7: 1.525
C7-C8: 1.549
C8-C9: 1.534
C9-C10: 1.528
C10-C11: 1.527
C11-C12: 1.532
C12-N13: 1.459
N13-C14: 1.454
C14-C15: 1.531
S2-C16: 1.774
C16-C17: 1.572
C17-C18: 1.515
C18-C19: 1.549
C19-C20: 1.566
C20-C21: 1.549
C21-C22: 1.516
C15-C5: 1.536
C22-C16: 1.577
C15-C8: 1.565
C21-C18: 1.509

angle: value (degrees)
O1-S2-O3: 120.6
O1-S2-N4: 109.7
O1-S2-C16: 107.5
O3-S2-N4: 105.9
O3-S2-C16: 108.0
N4-S2-C16: 103.9
S2-N4-C5: 120.1
N4-C5-C6: 110.8
N4-C5-C15: 108.6
C6-C5-C15: 102.2
C5-C6-C7: 102.8
C6-C7-C8: 105.7
C7-C8-C9: 110.6
C7-C8-C15: 104.5

## C#CCC(=O)/C=C\CO

bond: length (Å)
C1#C2: 1.205
C2-C3: 1.459
C3-C4: 1.524
C4=O5: 1.218
C4-C6: 1.474
C6=C7: 1.342
C7-C8: 1.509
C8-O9: 1.412

angle: value (degrees)
C1-C2-C3: 178.6
C2-C3-C4: 113.3
C3-C4-O5: 119.5
C3-C4-C6: 116.7
O5-C4-C6: 123.8
C4-C6-C7: 124.2
C6-C7-C8: 125.9
C7-C8-O9: 112.7

## C=C(C)C(=C)CO/C=C/c1ccc(F)cc1

bond: length (Å)
C1=C2: 1.342
C2-C3: 1.502
C2-C4: 1.474
C4=C5: 1.339
C4-C6: 1.503
C6-O7: 1.414
O7-C8: 1.351
C8=C9: 1.340
C9-C10: 1.468
C10:C11: 1.400
C11:C12: 1.388
C12:C13: 1.383
C13-F14: 1.345
C13:C15: 1.381
C15:C16: 1.389
C16:C10: 1.398

angle: value (degrees)
C1-C2-C3: 120.2
C1-C2-C4: 121.8
C3-C2-C4: 118.0
C2-C4-C5: 122.3
C2-C4-C6: 116.6
C5-C4-C6: 121.1
C4-C6-O7: 110.1
C6-O7-C8: 116.0
O7-C8-C9: 127.7
C8-C9-C10: 123.1
C9-C10-C11: 122.7
C9-C10-C16: 119.2
C11-C10-C16: 118.0
C10-C11-C12: 121.2

## C=C(C)C(=C)CO/C=C\c1ccc(F)cc1

bond: length (Å)
C1=C2: 1.341
C2-C3: 1.502
C2-C4: 1.473
C4=C5: 1.342
C4-C6: 1.505
C6-O7: 1.429
O7-C8: 1.357
C8=C9: 1.340
C9-C10: 1.461
C10:C11: 1.401
C11:C12: 1.388
C12:C13: 1.382
C13-F14: 1.345
C13:C15: 1.382
C15:C16: 1.389
C16:C10: 1.402

angle: value (degrees)
C1-C2-C3: 120.5
C1-C2-C4: 121.6
C3-C2-C4: 117.9
C2-C4-C5: 122.3
C2-C4-C6: 119.0
C5-C4-C6: 118.7
C4-C6-O7: 113.2
C6-O7-C8: 114.3
O7-C8-C9: 123.8
C8-C9-C10: 129.2
C9-C10-C11: 118.2
C9-C10-C16: 123.9
C11-C10-C16: 117.9
C10-C11-C12: 121.7

## Cc1[nH]nc(S(N)(=O)=O)c1Sc1ncoc1C(C)(C)C

bond: length (Å)
C1-C2: 1.484
C2:N3: 1.351
N3:N4: 1.348
N4:C5: 1.324
C5-S6: 1.759
S6-N7: 1.626
S6=O8: 1.426
S6=O9: 1.423
C5:C10: 1.413
C10-S11: 1.748
S11-C12: 1.754
C12:N13: 1.399
N13:C14: 1.286
C14:O15: 1.346
O15:C16: 1.378
C16-C17: 1.499
C17-C18: 1.533
C17-C19: 1.534
C17-C20: 1.525
C10:C2: 1.384
C16:C12: 1.361

angle: value (degrees)
C1-C2-N3: 123.5
C1-C2-C10: 130.8
N3-C2-C10: 105.7
C2-N3-N4: 114.0
N3-N4-C5: 103.5
N4-C5-S6: 120.4
N4-C5-C10: 112.5
S6-C5-C10: 127.1
C5-S6-N7: 105.2
C5-S6-O8: 107.0
C5-S6-O9: 107.8
N7-S6-O8: 107.1
N7-S6-O9: 107.3
O8-S6-O9: 121.3